Conformers, calculated (isolated molecules, atoms numbered as in the SMILES, hydrogens last, ±0.1 kcal/mol)

N#Cc1cccc(C(=O)CO)c1:

conformer,shape,ΔE (kcal/mol)
1,C6-C7-C8-O9 0°; C7-C8-C10-O11 180°; C8-C10-O11-H18 0°; hydrogen bond O11-H···O9 2.00 Å,0.00
2,C6-C7-C8-O9 -180°; C7-C8-C10-O11 179°; C8-C10-O11-H18 1°; hydrogen bond O11-H···O9 2.00 Å,0.18
3,C6-C7-C8-O9 1°; C7-C8-C10-O11 56°; C8-C10-O11-H18 71°,3.94
4,C6-C7-C8-O9 -174°; C7-C8-C10-O11 54°; C8-C10-O11-H18 71°,4.04

N#Cc1cccc(C(=O)CS)c1:

conformer,shape,ΔE (kcal/mol)
1,C6-C7-C8-O9 -4°; C7-C8-C10-S11 79°; C8-C10-S11-H18 58°,0.00
2,C6-C7-C8-O9 176°; C7-C8-C10-S11 80°; C8-C10-S11-H18 59°,0.19
3,C6-C7-C8-O9 179°; C7-C8-C10-S11 -179°; C8-C10-S11-H18 -4°,0.80
4,C6-C7-C8-O9 9°; C7-C8-C10-S11 77°; C8-C10-S11-H18 -70°,0.87

N#Cc1cccc(C(=O)C[N+](=O)[O-])c1:

conformer,shape,ΔE (kcal/mol)
1,C6-C7-C8-O9 -1°; C7-C8-C10-N11 180°; C8-C10-N11-O12 89°,0.00
2,C6-C7-C8-O9 166°; C7-C8-C10-N11 -55°; C8-C10-N11-O12 -46°,0.01
3,C6-C7-C8-O9 13°; C7-C8-C10-N11 56°; C8-C10-N11-O12 42°,0.13
4,C6-C7-C8-O9 170°; C7-C8-C10-N11 93°; C8-C10-N11-O12 109°,1.39

NC(=O)CC(=O)c1cccc(F)c1:

conformer,shape,ΔE (kcal/mol)
1,H14-N1-C2-O3 -169°; N1-C2-C4-C5 -62°; C2-C4-C5-O6 89°; C4-C5-C7-C8 14°,0.00
2,H14-N1-C2-O3 -169°; N1-C2-C4-C5 -64°; C2-C4-C5-O6 88°; C4-C5-C7-C8 -166°,0.37
3,H14-N1-C2-O3 7°; N1-C2-C4-C5 24°; C2-C4-C5-O6 -12°; C4-C5-C7-C8 -172°; hydrogen bond N1-H···O6 1.95 Å,0.80

NC(=O)CC(=O)c1cccc(O)c1:

conformer,shape,ΔE (kcal/mol)
1,H14-N1-C2-O3 170°; N1-C2-C4-C5 61°; C2-C4-C5-O6 -87°; C4-C5-C7-C8 -13°; C10-C11-O12-H21 -179°,0.00
2,H14-N1-C2-O3 168°; N1-C2-C4-C5 22°; C2-C4-C5-O6 -12°; C4-C5-C7-C8 7°; C10-C11-O12-H21 -180°; hydrogen bond N1-H···O6 1.94 Å,0.34
3,H14-N1-C2-O3 8°; N1-C2-C4-C5 61°; C2-C4-C5-O6 -86°; C4-C5-C7-C8 -15°; C10-C11-O12-H21 0°,0.62
4,H14-N1-C2-O3 168°; N1-C2-C4-C5 23°; C2-C4-C5-O6 -12°; C4-C5-C7-C8 7°; C10-C11-O12-H21 0°; hydrogen bond N1-H···O6 1.94 Å,1.00
5,H14-N1-C2-O3 -167°; N1-C2-C4-C5 -25°; C2-C4-C5-O6 16°; C4-C5-C7-C8 172°; C10-C11-O12-H21 0°; hydrogen bond N1-H···O6 1.94 Å,1.05

NC(=O)CC(=O)c1ccccc1:

conformer,shape,ΔE (kcal/mol)
1,H13-N1-C2-O3 -8°; N1-C2-C4-C5 -61°; C2-C4-C5-O6 86°; C4-C5-C7-C8 -167°,0.00
2,H13-N1-C2-O3 7°; N1-C2-C4-C5 23°; C2-C4-C5-O6 -12°; C4-C5-C7-C8 -172°; hydrogen bond N1-H···O6 1.94 Å,0.42